**Conformers of C=C[C@@]1(O[C@@H](CC)[C@@H]2Cc3ncsc3[C@H](F)C2)S[C@@]1(N)S(N)(=O)=O (calculated, gas phase, atoms numbered as in the SMILES, hydrogens last, from a machine-learned potential, ±0.4 kJ/mol)**

conformer: shape | ΔE (kJ/mol)
1: C1-C2-C3-O4 -124°; C2-C3-O4-C5 58°; C3-O4-C5-C6 79°; O4-C5-C6-C7 58°; O4-C5-C8-C9 -173° | 0.00
2: C1-C2-C3-O4 25°; C2-C3-O4-C5 59°; C3-O4-C5-C6 70°; O4-C5-C6-C7 61°; O4-C5-C8-C9 -176° | 3.99
3: C1-C2-C3-O4 26°; C2-C3-O4-C5 58°; C3-O4-C5-C6 67°; O4-C5-C6-C7 -97°; O4-C5-C8-C9 65° | 4.10
4: C1-C2-C3-O4 -141°; C2-C3-O4-C5 61°; C3-O4-C5-C6 91°; O4-C5-C6-C7 180°; O4-C5-C8-C9 65°; hydrogen bond N20-H···O23 2.24 Å | 13.98
5: C1-C2-C3-O4 20°; C2-C3-O4-C5 89°; C3-O4-C5-C6 138°; O4-C5-C6-C7 -73°; O4-C5-C8-C9 -65° | 15.10